# Conformers (computed, gas phase, atoms numbered as in the SMILES, hydrogens last, from a machine-learned potential, ±0.4 kJ/mol)

## CCN(c1cc(O)n(C)n1)[C@H](Cl)S(=O)(=O)[C@@H]1CCO[C@H](C)CC1

| conformer | shape | energy above the lowest (kJ/mol) |
| --- | --- | --- |
| 1 | C1-C2-N3-C4 -83°; C2-N3-C4-C5 11°; C5-C6-O7-H30 2°; C2-N3-C11-Cl12 47°; N3-C11-S13-O14 44° | 0.00 |
| 2 | C1-C2-N3-C4 -79°; C2-N3-C4-C5 168°; C5-C6-O7-H30 -2°; C2-N3-C11-Cl12 52°; N3-C11-S13-O14 60° | 0.29 |
| 3 | C1-C2-N3-C4 -86°; C2-N3-C4-C5 11°; C5-C6-O7-H30 2°; C2-N3-C11-Cl12 61°; N3-C11-S13-O14 68° | 1.23 |
| 4 | C1-C2-N3-C4 -70°; C2-N3-C4-C5 166°; C5-C6-O7-H30 0°; C2-N3-C11-Cl12 38°; N3-C11-S13-O14 -66° | 4.69 |
| 5 | C1-C2-N3-C4 84°; C2-N3-C4-C5 180°; C5-C6-O7-H30 5°; C2-N3-C11-Cl12 -116°; N3-C11-S13-O14 -30° | 4.80 |

## CCN(c1cc(O)n(C)n1)[C@H](Cl)S(=O)(=O)[C@@H]1CCO[C@@H](C)CC1

| conformer | shape | energy above the lowest (kJ/mol) |
| --- | --- | --- |
| 1 | C1-C2-N3-C4 -87°; C2-N3-C4-C5 13°; C5-C6-O7-H30 1°; C2-N3-C11-Cl12 59°; N3-C11-S13-O14 68° | 0.00 |
| 2 | C1-C2-N3-C4 70°; C2-N3-C4-C5 -161°; C5-C6-O7-H30 6°; C2-N3-C11-Cl12 64°; N3-C11-S13-O14 -167° | 4.46 |
| 3 | C1-C2-N3-C4 -88°; C2-N3-C4-C5 13°; C5-C6-O7-H30 2°; C2-N3-C11-Cl12 60°; N3-C11-S13-O14 -62° | 9.60 |
| 4 | C1-C2-N3-C4 69°; C2-N3-C4-C5 -160°; C5-C6-O7-H30 -132°; C2-N3-C11-Cl12 63°; N3-C11-S13-O14 66° | 18.19 |
| 5 | C1-C2-N3-C4 77°; C2-N3-C4-C5 -175°; C5-C6-O7-H30 0°; C2-N3-C11-Cl12 66°; N3-C11-S13-O14 95° | 19.33 |

## O=C[C@H](/C=C/B(O)O)C1CCC1

| conformer | shape | energy above the lowest (kJ/mol) |
| --- | --- | --- |
| 1 | O1-C2-C3-C4 -133°; C2-C3-C4-C5 128°; C4-C5-B6-O7 1°; C5-B6-O7-H17 -180°; C5-B6-O8-H18 0° | 0.00 |
| 2 | O1-C2-C3-C4 110°; C2-C3-C4-C5 111°; C4-C5-B6-O7 -2°; C5-B6-O7-H17 0°; C5-B6-O8-H18 180° | 0.94 |
| 3 | O1-C2-C3-C4 -133°; C2-C3-C4-C5 126°; C4-C5-B6-O7 2°; C5-B6-O7-H17 1°; C5-B6-O8-H18 -180° | 3.10 |

## CO[C@]1(/C(C[Si](C)(C)C)=N\O)SCN[C@@H]1SC

| conformer | shape | energy above the lowest (kJ/mol) |
| --- | --- | --- |
| 1 | C1-O2-C3-C4 174°; O2-C3-C4-C5 -4°; C3-C4-C5-Si6 -83°; C4-C5-Si6-C7 -54°; C4-N10-O11-H32 178° | 0.00 |
| 2 | C1-O2-C3-C4 78°; O2-C3-C4-C5 4°; C3-C4-C5-Si6 144°; C4-C5-Si6-C7 -47°; C4-N10-O11-H32 177° | 3.75 |
| 3 | C1-O2-C3-C4 172°; O2-C3-C4-C5 -9°; C3-C4-C5-Si6 -81°; C4-C5-Si6-C7 -168°; C4-N10-O11-H32 178° | 8.84 |
| 4 | C1-O2-C3-C4 62°; O2-C3-C4-C5 92°; C3-C4-C5-Si6 -178°; C4-C5-Si6-C7 179°; C4-N10-O11-H32 -173° | 10.93 |
| 5 | C1-O2-C3-C4 64°; O2-C3-C4-C5 -161°; C3-C4-C5-Si6 -159°; C4-C5-Si6-C7 -69°; C4-N10-O11-H32 177° | 12.11 |

## C[Si](C)(C)[C@H]1CCCCN[C@@H]2COC[C@H]21

| conformer | shape | energy above the lowest (kJ/mol) |
| --- | --- | --- |
| 1 | C1-Si2-C5-C6 168° | 0.00 |
| 2 | C1-Si2-C5-C6 24° | 2.75 |
| 3 | C1-Si2-C5-C6 -57° | 4.24 |

## C[Si](C)(C)[C@H]1CCCCN[C@@H]2COC[C@@H]21

| conformer | shape | energy above the lowest (kJ/mol) |
| --- | --- | --- |
| 1 | C1-Si2-C5-C6 156° | 0.00 |
| 2 | C1-Si2-C5-C6 -69° | 4.69 |
| 3 | C1-Si2-C5-C6 -58° | 5.60 |